# Enthalpies of homolysis, calculated (gas phase, 298.15 K, some bonds left out, ±0.5 kcal/mol)

## O=C(O)CNC(F)(F)F

bond: radicals formed | enthalpy of homolysis (kcal/mol)
C-O: O=[C]CNC(F)(F)F + [OH] | 110.4
C-C: O=[C]O + [CH2]NC(F)(F)F | 87.5
C-N: [CH2]C(=O)O + [NH]C(F)(F)F | 86.6
C-N: [NH]CC(=O)O + F[C](F)F | 99.5
C-F: O=C(O)CN[C](F)F + [F] | 125.4
O-H: [O]C(=O)CNC(F)(F)F + [H] | 112.0
C-H: O=C(O)[CH]NC(F)(F)F + [H] | 85.1
N-H: O=C(O)C[N]C(F)(F)F + [H] | 106.1

## O=C(O)CNC1CC1

C-O: O=[C]CNC1CC1 + [OH] | 108.7
C-C: O=[C]O + [CH2]NC1CC1 | 85.8
C-N: [CH2]C(=O)O + [NH]C1CC1 | 75.3
C-N: [NH]CC(=O)O + [CH]1CC1 | 93.6
C-H: O=C(O)[CH]NC1CC1 + [H] | 79.9
N-H: O=C(O)C[N]C1CC1 + [H] | 92.1
C-H: O=C(O)CN[C]1CC1 + [H] | 100.2
C-H: O=C(O)CNC1[CH]C1 + [H] | 110.1